## Calculated geometry of C1C[C@@H]2O[C@H]3CC[C@@H]3[C@@H]2N1, C8H13NO (gas phase, Å, at the energy minimum)

23
C1C[C@@H]2O[C@H]3CC[C@@H]3[C@@H]2N1
N -1.0064 -0.8738 1.0414
C 0.5573 0.2462 -1.2122
H 2.1156 0.1656 0.1590
H 2.5640 0.1707 -2.1096
H -2.1265 1.1016 -0.4322
H -0.3850 -0.2714 -1.4264
H 0.6679 -0.0167 2.0549
C -0.2385 1.3407 0.5474
O 0.2785 1.5677 -0.7890
H 1.3456 -0.6298 -3.1472
C 1.2108 -0.4140 -0.0465
H 0.8535 -2.2519 -1.2326
H -3.0489 -0.3832 1.2485
C 1.6407 -1.5250 -1.0461
H -2.2230 2.1810 0.9631
C 1.6251 -0.3790 -2.1279
H -2.0151 0.3122 2.5096
C 0.2258 -0.0953 1.0558
H 0.1550 2.1405 1.1701
C -2.0687 0.0476 1.4444
C -1.7700 1.2678 0.5836
H -0.9430 -1.6743 1.6548
H 2.5853 -2.0272 -0.8628

Rotational constants (GHz): 2.768, 1.163, 0.957